# Computed binding of pairs of molecules (isolated molecules, best geometry found, against the relaxed molecules far apart, ±0.4 kJ/mol)

pair	binding energy (kJ/mol)	closest contact
Fc1cnc[nH]1 with ethane, CC	8	F···H 2.64 Å
chloroform, ClC(Cl)Cl with chlorine, ClCl	10	H···Cl 2.92 Å
C=C(C)CC[SiH3] with acetonitrile, CC#N	13	H···H 2.56 Å
CC1=CC1 with acetamide, CC(N)=O	20	H···O 2.43 Å
N/C=C/C=C/Cl with methylamine, CN	28	H···N 2.09 Å
CP(C)CO with acetamide, CC(N)=O	35	O···H 1.95 Å